Electron affinities of radicals (calculated, gas phase, 298.15 K, ±0.5 kcal/mol):

{"radical": "C#Cc1cccnc1[S]", "anion": "C#Cc1cccnc1[S-]", "electron_affinity_kcal_per_mol": 63.8}
{"radical": "[C]#Cc1cccnc1OC", "anion": "[C-]#Cc1cccnc1OC", "electron_affinity_kcal_per_mol": 73.9}
{"radical": "[C]#Cc1cccnc1N=[N+]=[N-]", "anion": "[C-]#Cc1cccnc1N=[N+]=[N-]", "electron_affinity_kcal_per_mol": 80.0}
{"radical": "[C]#Cc1ncccc1Cl", "anion": "[C-]#Cc1ncccc1Cl", "electron_affinity_kcal_per_mol": 81.6}
{"radical": "[C]#Cc1cccnc1S", "anion": "[C-]#Cc1cccnc1S", "electron_affinity_kcal_per_mol": 84.2}
{"radical": "[C]#Cc1cccnc1P(C)(C)=O", "anion": "[C-]#Cc1cccnc1P(C)(C)=O", "electron_affinity_kcal_per_mol": 88.0}